Enthalpies of homolysis of CC#CC(C=O)CCF, computed (isolated molecules, 298.15 K, from a machine-learned potential, ±2 kJ/mol)

bond	radicals formed	enthalpy of homolysis (kJ/mol)
C-C	[CH3] (methyl radical) + [C]#CC(C=O)CCF	529
C-C	[C]#CC + O=C[CH]CCF	477
C-F	[CH2]CC(C#CC)C=O + [F] (fluorine atom)	475
C-H	CC#CC([CH]CF)C=O + [H] (hydrogen atom)	425
C-H	CC#CC(C=O)C[CH]F + [H] (hydrogen atom)	419
C-C	[CH2]C(C#CC)C=O + [CH2]F	392
C-H	[CH2]C#CC(C=O)CCF + [H] (hydrogen atom)	382
C-H	CC#CC([C]=O)CCF + [H] (hydrogen atom)	381
C-H	CC#C[C](C=O)CCF + [H] (hydrogen atom)	333
C-C	CC#C[CH]C=O + [CH2]CF	303
C-C	CC#C[CH]CCF + [CH]=O (formyl radical)	299